## Computed reaction thermochemistry (gas phase, 298.15 K, ±3 kJ/mol)

| reaction | type | reaction enthalpy (kJ/mol) | ΔG (kJ/mol) |
| --- | --- | --- | --- |
| NC(=O)COC(=O)C(O)C(N)=O + water, O → ammonia, N + NC(=O)COC(=O)C(O)C(=O)O | hydrolysis of the C(=O)-N bond | 24 | 24 |
| NC(=O)COC(=O)C(O)C(N)=O + methane, C → acetamide, CC(N)=O + NC(=O)COC(=O)CO | exchange of groups with methane | 39 | 16 |
| NC(=O)COC(=O)C(O)C(N)=O + chlorine, ClCl → NC(=O)C(Cl)OC(=O)C(O)C(N)=O + hydrogen chloride, Cl | chlorination of a saturated carbon | -105 | -102 |
| NC(=O)COC(=O)C(O)C(N)=O + water, O → ammonia, N + NC(=O)C(O)C(=O)OCC(=O)O | hydrolysis of the C(=O)-N bond | 20 | 21 |
| CC(=O)Nc1ccc(CN)o1 + chlorine, ClCl → CC(=O)Nc1ccc(C(N)Cl)o1 + hydrogen chloride, Cl | chlorination of a saturated carbon | -138 | -134 |
| CC(=O)Nc1ccc(CN)o1 + chlorine, ClCl → CC(=O)Nc1cc(Cl)c(CN)o1 + hydrogen chloride, Cl | chlorination of the aromatic ring | -109 | -108 |
| CC(=O)Nc1ccc(CN)o1 + nitric acid, O[N+](=O)[O-] → CC(=O)Nc1oc(CN)cc1[N+](=O)[O-] + water, O | nitration of the aromatic ring with nitric acid | -124 | -116 |
| CC(=O)Nc1ccc(CN)o1 + nitric acid, O[N+](=O)[O-] → CC(=O)Nc1cc([N+](=O)[O-])c(CN)o1 + water, O | nitration of the aromatic ring with nitric acid | -119 | -111 |
| C=CC(CC1CC1)(OC)OC + hydrogen, [H][H] → C=CC(CCCC)(OC)OC | opening of the three-membered ring with hydrogen | -153 | -121 |
| C=CC(CC1CC1)(OC)OC + methane, C → C=CC(OC)OC + ethylcyclopropane, CCC1CC1 | exchange of groups with methane | 29 | 17 |
| C=CC(CC1CC1)(OC)OC + water, O → COC(CCO)(CC1CC1)OC | addition of water to the C=C bond | -43 | 7 |
| C=CC(CC1CC1)(OC)OC + hydrogen chloride, Cl → COC(CCCl)(CC1CC1)OC | addition of hydrogen chloride to the C=C bond | -56 | -9 |